Relaxed molecules: computed positions (pm); atoms in the order of the SMILES, hydrogens last

32
C12H16F2O2
C -338.5 -40.4 -164.2
O -211.7 -2.5 -112.4
C -124.1 -107.6 -82.8
C 2.7 -43.7 -28.1
C -14.6 30.6 104.5
C 113.4 99.6 142.9
C 213.0 30.7 212.2
C 333.1 92.6 244.7
C 355.4 225.0 208.1
C 256.9 294.7 139.0
C 137.0 232.2 106.6
O -99.9 -189.1 -195.0
C -33.0 -126.0 -303.0
C -187.9 -208.4 14.3
F -91.5 -283.4 73.1
F -255.3 -144.7 113.0
H -384.4 50.7 -201.1
H -402.0 -83.1 -86.5
H -327.8 -111.4 -246.2
H 78.4 -121.4 -17.9
H 37.5 27.3 -103.3
H -95.0 103.4 94.5
H -43.2 -39.3 183.0
H 195.7 -72.2 241.3
H 409.0 37.8 298.9
H 448.6 273.4 233.8
H 273.2 397.7 110.8
H 60.3 286.9 53.3
H 73.2 -113.1 -282.1
H -44.7 -192.0 -388.3
H -77.6 -29.1 -325.6
H -256.3 -275.6 -37.3

Bonds of each atom but hydrogen, with their lengths:
C1: O2 142.1, H17 108.5, H18 109.1, H19 109.0
O2: C1 142.1, C3 140.0
C3: O2 140.0, C4 152.2, O12 140.8, C14 153.8
C4: C3 152.2, C5 153.0, H20 109.0, H21 109.1
C5: C4 153.0, C6 150.4, H22 108.9, H23 108.9
C6: C5 150.4, C7 139.5, C11 139.5
C7: C6 139.5, C8 139.0, H24 108.3
C8: C7 139.0, C9 139.2, H25 108.2
C9: C8 139.2, C10 139.1, H26 108.1
C10: C9 139.1, C11 139.0, H27 108.0
C11: C6 139.5, C10 139.0, H28 108.2
O12: C3 140.8, C13 141.8
C13: O12 141.8, H29 109.0, H30 108.5, H31 109.0
C14: C3 153.8, F15 135.6, F16 135.4, H32 108.9
F15: C14 135.6
F16: C14 135.4

Aromatic bonds: C6:C7, C6:C11, C7:C8, C8:C9, C9:C10, C10:C11

SMILES: COC(CCc1ccccc1)(OC)C(F)F

19
C6H11NO
N -109.3 -52.4 179.4
C -97.4 -36.5 53.7
C -223.6 -9.5 -24.0
O -336.7 -4.3 58.2
C 29.6 -40.7 -25.1
C 166.2 -43.4 46.5
C 220.6 48.6 -65.0
C 75.2 88.9 -97.5
H -19.5 -70.2 223.6
H -211.7 85.0 -78.1
H -234.9 -88.1 -99.5
H -303.7 -22.1 147.5
H 23.5 -122.1 -97.8
H 161.6 10.0 141.5
H 213.9 -139.9 61.7
H 289.7 127.5 -36.3
H 264.5 -9.3 -146.2
H 44.8 176.9 -40.9
H 47.1 101.5 -201.7

Bonds of each atom but hydrogen, with their lengths:
N1: C2 127.3, H9 101.7
C2: N1 127.3, C3 150.6, C5 149.5
C3: C2 150.6, O4 139.9, H10 109.5, H11 109.6
O4: C3 139.9, H12 96.9
C5: C2 149.5, C6 154.3, C8 155.3, H13 109.3
C6: C5 154.3, C7 154.5, H14 109.1, H15 108.7
C7: C6 154.5, C8 154.3, H16 108.7, H17 109.0
C8: C5 155.3, C7 154.3, H18 109.0, H19 108.7

Double bond: N1=C2

SMILES: N=C(CO)C1CCC1

25
C8H13NO3
N 242.0 -281.2 115.6
C 122.0 -217.1 108.4
O 16.4 -276.6 119.1
C 131.2 -68.0 83.0
C 148.3 -42.2 -69.8
C 46.5 66.7 -103.3
C -69.6 35.6 -9.1
C -172.5 145.8 4.0
C -251.5 169.9 -121.6
O -248.4 103.3 -221.6
O -330.9 278.6 -109.6
C 2.0 5.5 122.7
H 327.4 -233.4 94.4
H 241.7 -381.6 116.7
H 216.7 -28.5 137.8
H 123.3 -132.9 -125.1
H 250.3 -14.9 -95.9
H 87.1 165.3 -78.7
H 17.4 66.8 -208.1
H -118.7 -55.5 -44.1
H -125.6 240.2 32.9
H -244.8 122.8 82.8
H -379.2 286.0 -192.9
H 27.3 99.6 172.1
H -58.6 -54.1 190.5

Bonds of each atom but hydrogen, with their lengths:
N1: C2 136.2, H13 100.1, H14 100.4
C2: N1 136.2, O3 121.7, C4 151.5
O3: C2 121.7
C4: C2 151.5, C5 155.9, C12 153.9, H15 109.0
C5: C4 155.9, C6 152.8, H16 109.1, H17 108.8
C6: C5 152.8, C7 152.7, H18 109.4, H19 108.8
C7: C6 152.7, C8 151.3, C12 153.0, H20 109.2
C8: C7 151.3, C9 150.3, H21 109.3, H22 109.4
C9: C8 150.3, O10 120.2, O11 135.1
O10: C9 120.2
O11: C9 135.1, H23 96.6
C12: C4 153.9, C7 153.0, H24 109.2, H25 108.7

Double bonds: C2=O3, C9=O10

SMILES: NC(=O)[C@H]1CC[C@H](CC(=O)O)C1

18
C4H11BrOSi
C -127.5 -131.7 -133.1
C -90.4 -8.1 -52.2
C -64.6 111.5 -142.7
C 30.8 -39.3 33.2
O 61.3 72.6 116.5
Si 181.1 72.6 225.3
Br 147.4 -84.0 378.3
H -216.1 -112.8 -193.6
H -148.3 -217.1 -68.7
H -46.4 -159.2 -200.8
H -172.3 16.0 15.9
H -153.4 135.4 -201.0
H -36.8 199.3 -84.7
H 16.4 89.4 -212.5
H 11.3 -126.7 95.9
H 116.9 -61.4 -30.9
H 179.6 203.1 291.4
H 310.8 40.8 163.8

Bonds of each atom but hydrogen, with their lengths:
C1: C2 152.3, H8 108.9, H9 109.0, H10 109.2
C2: C1 152.3, C3 152.2, C4 151.5, H11 109.2
C3: C2 152.2, H12 108.9, H13 108.8, H14 109.2
C4: C2 151.5, O5 142.8, H15 109.3, H16 109.6
O5: C4 142.8, Si6 161.8
Si6: O5 161.8, Br7 221.5, H17 146.3, H18 147.0
Br7: Si6 221.5

SMILES: CC(C)CO[SiH2]Br

30
C11H15NO3
C -94.1 355.9 177.3
O -62.1 314.0 45.6
C -22.2 181.9 38.2
C 28.9 154.6 -101.7
C 74.1 12.3 -118.1
C 201.6 -27.6 -78.4
C 242.4 -160.0 -88.4
C 155.9 -257.0 -139.1
N 194.2 -391.4 -144.1
C 28.0 -218.0 -179.1
C -11.7 -85.4 -168.4
O -135.2 95.1 59.5
C -140.3 24.9 174.7
C -254.7 -71.8 171.5
O -62.8 38.0 265.8
H -114.2 462.3 172.1
H -10.9 337.0 245.3
H -182.6 304.2 214.7
H 51.8 158.3 114.9
H 110.9 223.9 -120.4
H -51.4 178.4 -171.5
H 270.7 45.9 -39.1
H 341.9 -188.5 -56.5
H 146.0 -445.1 -214.3
H 293.6 -405.5 -149.8
H -40.4 -292.0 -218.6
H -111.5 -57.1 -199.6
H -345.6 -21.2 140.1
H -267.4 -116.6 269.3
H -232.6 -149.1 98.1

Bonds of each atom but hydrogen, with their lengths:
C1: O2 141.9, H16 108.4, H17 109.1, H18 109.1
O2: C1 141.9, C3 138.2
C3: O2 138.2, C4 151.4, O12 144.1, H19 109.2
C4: C3 151.4, C5 150.2, H20 109.0, H21 109.0
C5: C4 150.2, C6 139.4, C11 139.4
C6: C5 139.4, C7 138.9, H22 108.3
C7: C6 138.9, C8 139.5, H23 108.3
C8: C7 139.5, N9 139.8, C10 139.6
N9: C8 139.8, H24 100.7, H25 100.6
C10: C8 139.6, C11 138.8, H26 108.2
C11: C5 139.4, C10 138.8, H27 108.3
O12: C3 144.1, C13 135.0
C13: O12 135.0, C14 149.8, O15 120.3
C14: C13 149.8, H28 108.7, H29 108.3, H30 108.9
O15: C13 120.3

Double bond: C13=O15
Aromatic bonds: C5:C6, C5:C11, C6:C7, C7:C8, C8:C10, C10:C11

SMILES: CO[C@H](Cc1ccc(N)cc1)OC(C)=O

14
C6H5F2N
F -68.1 150.0 -241.1
C -7.9 30.5 -216.9
F -88.9 -64.7 -270.5
C 6.8 8.8 -69.1
C -105.1 10.5 13.7
C -86.1 -10.4 149.2
C 43.2 -31.7 196.0
C 147.9 -31.2 104.9
N 131.3 -11.3 -26.3
H 88.0 28.1 -267.7
H -203.2 27.4 -28.3
H -170.1 -10.5 217.3
H 62.6 -48.4 300.9
H 249.7 -47.2 137.8

Bonds of each atom but hydrogen, with their lengths:
F1: C2 136.0
C2: F1 136.0, F3 136.0, C4 150.1, H10 108.6
F3: C2 136.0
C4: C2 150.1, C5 139.2, N9 133.2
C5: C4 139.2, C6 138.4, H11 108.0
C6: C5 138.4, C7 139.1, H12 108.1
C7: C6 139.1, C8 138.8, H13 108.0
C8: C7 138.8, N9 133.7, H14 108.2
N9: C4 133.2, C8 133.7

Aromatic bonds: C4:C5, C4:N9, C5:C6, C6:C7, C7:C8, C8:N9

SMILES: FC(F)c1ccccn1